Geometry of C1N[C@H]2CN[C@H]3CCS[C@H]3[C@H]2CS1, C9H16N2S2 (calculated, gas phase, Å, at the energy minimum)

29
C1N[C@H]2CN[C@H]3CCS[C@H]3[C@H]2CS1 C9H16N2S2
H 2.155 -2.754 0.050
S 0.024 -1.256 -1.650
H -0.653 2.345 0.985
H -2.937 1.736 -1.726
N -1.842 1.056 -0.093
H 2.076 -0.345 -0.804
C 1.047 -0.325 -0.436
H -1.842 0.092 -0.412
H 0.256 0.789 2.533
H 0.448 -3.621 -1.394
C -2.003 1.946 -1.211
C 0.682 1.139 -0.169
H 1.598 1.873 -1.992
H 0.963 -3.293 1.235
N -0.319 -0.966 1.471
C 1.136 -2.601 0.409
C -0.545 0.415 1.877
H -2.031 2.972 -0.842
S -0.705 1.843 -2.502
C 0.706 2.054 -1.392
C 0.981 -1.156 0.846
H -0.851 -3.056 -0.327
H 1.808 -0.847 1.507
H -1.490 0.475 2.413
H 0.736 3.093 -1.055
C -0.611 1.303 0.646
H 1.489 1.500 0.483
C 0.136 -2.826 -0.721
H -0.410 -1.585 2.265

Rotational constants (GHz): 1.066, 0.581, 0.478